**Conformers of O=P(O)(O)O/C=C/O (computed, isolated molecules, atoms numbered as in the SMILES, hydrogens last, ±0.004 eV)**

| conformer | shape | energy above the lowest (eV) |
| --- | --- | --- |
| 1 | O1-P2-O3-H9 -34°; O1-P2-O4-H10 -21°; O1-P2-O5-C6 -45°; P2-O5-C6-C7 -127°; C6-C7-O8-H13 -1° | 0.000 |
| 2 | O1-P2-O3-H9 20°; O1-P2-O4-H10 34°; O1-P2-O5-C6 46°; P2-O5-C6-C7 133°; C6-C7-O8-H13 1° | 0.000 |
| 3 | O1-P2-O3-H9 -33°; O1-P2-O4-H10 -20°; O1-P2-O5-C6 -46°; P2-O5-C6-C7 -133°; C6-C7-O8-H13 -176° | 0.037 |
| 4 | O1-P2-O3-H9 -22°; O1-P2-O4-H10 -43°; O1-P2-O5-C6 -178°; P2-O5-C6-C7 -128°; C6-C7-O8-H13 0° | 0.063 |
| 5 | O1-P2-O3-H9 -26°; O1-P2-O4-H10 -43°; O1-P2-O5-C6 177°; P2-O5-C6-C7 -173°; C6-C7-O8-H13 177° | 0.099 |

13
O=P(O)(O)O/C=C/O conformer 1, 0.000 eV
O 0.13 2.17 -0.75
P 0.45 0.83 -1.21
O 0.34 0.57 -2.76
O 1.90 0.31 -0.88
O -0.46 -0.33 -0.65
C -0.75 -0.31 0.72
C -0.52 -1.41 1.44
O -0.80 -1.55 2.76
H -0.36 1.09 -3.16
H 2.50 1.05 -0.71
H -1.18 0.60 1.10
H -0.08 -2.29 1.01
H -1.18 -0.73 3.10

13
O=P(O)(O)O/C=C/O conformer 2, 0.000 eV
O 0.71 1.88 -1.15
P 1.27 0.68 -0.55
O 1.42 -0.56 -1.50
O 2.72 0.82 0.06
O 0.48 0.09 0.68
C -0.91 -0.02 0.56
C -1.49 -1.16 0.92
O -2.83 -1.38 0.91
H 1.41 -0.29 -2.42
H 2.87 1.69 0.44
H -1.42 0.87 0.20
H -0.93 -2.00 1.26
H -3.29 -0.60 0.59

13
O=P(O)(O)O/C=C/O conformer 3, 0.037 eV
O -1.76 0.55 -1.58
P -0.80 1.19 -0.70
O -0.25 2.59 -1.16
O -1.32 1.50 0.76
O 0.54 0.41 -0.44
C 0.45 -0.96 -0.16
C 1.16 -1.43 0.86
O 1.17 -2.77 1.14
H -0.18 2.65 -2.12
H -2.28 1.50 0.79
H -0.16 -1.55 -0.82
H 1.75 -0.77 1.49
H 1.67 -2.92 1.94

13
O=P(O)(O)O/C=C/O conformer 4, 0.063 eV
O -0.55 1.23 -2.67
P -0.60 0.89 -1.26
O -0.02 2.00 -0.29
O -2.02 0.60 -0.62
O 0.16 -0.44 -0.90
C 0.17 -0.94 0.39
C 1.34 -1.24 0.95
O 1.50 -1.80 2.18
H 0.58 2.58 -0.77
H -2.69 1.23 -0.91
H -0.79 -1.10 0.85
H 2.28 -1.07 0.44
H 0.65 -1.94 2.59